# Computed bond lengths and angles of O=C(O)C/C(C[N+](=O)[O-])=N/O (isolated molecules, atoms numbered as in the SMILES, hydrogens last)

bond	length (Å)
O1=C2	1.204
C2-O3	1.343
C2-C4	1.505
C4-C5	1.493
C5-C6	1.497
C6-N7	1.502
N7=O8	1.222
N7-O9	1.216
C5=N10	1.278
N10-O11	1.394

angle	value (degrees)
O1-C2-O3	123.2
O1-C2-C4	125.5
O3-C2-C4	111.3
C2-C4-C5	112.6
C4-C5-C6	121.0
C4-C5-N10	116.4
C6-C5-N10	122.6
C5-C6-N7	110.6
C6-N7-O8	117.1
C6-N7-O9	117.1
O8-N7-O9	125.7
C5-N10-O11	111.3